Reaction energies, calculated (isolated molecules, 298.15 K, ±0.5 to 1.1 kcal/mol)

| reaction | type | ΔH (kcal/mol) | Gibbs energy of reaction (kcal/mol) |
| --- | --- | --- | --- |
| CP(CC(=O)O)c1nncc2ncc(Cl)nc12 + ClCl → CP(CC(=O)O)c1nncc2nc(Cl)c(Cl)nc12 + Cl | chlorination of the aromatic ring | -27.8 | -27.0 |
| CP(CC(=O)O)c1nncc2ncc(Cl)nc12 → CP(C)c1nncc2ncc(Cl)nc12 + O=C=O | loss of carbon dioxide | -5.7 | -17.3 |
| CP(CC(=O)O)c1nncc2ncc(Cl)nc12 + ClCl → CP(CC(=O)O)c1nnc(Cl)c2ncc(Cl)nc12 + Cl | chlorination of the aromatic ring | -27.4 | -26.8 |
| CP(CC(=O)O)c1nncc2ncc(Cl)nc12 + C → CC(=O)O + CP(C)c1nncc2ncc(Cl)nc12 | exchange of groups with methane | 3.4 | -0.2 |
| CP(CC(=O)O)c1nncc2ncc(Cl)nc12 + CN → CNC(=O)CP(C)c1nncc2ncc(Cl)nc12 + O | condensation of the acid with methylamine | -8.4 | -7.6 |
| CP(CC(=O)O)c1nncc2ncc(Cl)nc12 + ClCl → O=C(O)CP(CCl)c1nncc2ncc(Cl)nc12 + Cl | chlorination of a saturated carbon | -25.6 | -24.4 |
| CP(CC(=O)O)c1nncc2ncc(Cl)nc12 + C → CCP(C)c1nncc2ncc(Cl)nc12 + O=CO | exchange of groups with methane | 11.6 | 8.9 |
| CP(CC(=O)O)c1nncc2ncc(Cl)nc12 + CO → COC(=O)CP(C)c1nncc2ncc(Cl)nc12 + O | esterification with methanol | -5.5 | -4.0 |
| COc1cc(S)on1 + ClCl → Sc1cc(OCCl)no1 + Cl | chlorination of a saturated carbon | -28.0 | -27.4 |
| COc1cc(S)on1 + ClCl → COc1noc(S)c1Cl + Cl | chlorination of the aromatic ring | -24.5 | -23.5 |
| COc1cc(S)on1 + O[N+](=O)[O-] → COc1noc(S)c1[N+](=O)[O-] + O | nitration of the aromatic ring with nitric acid | -24.7 | -22.2 |
| COc1ccc(C2C(=O)NC(=O)C2P(C)C)cc1 + ClCl → COc1ccc(C2C(=O)NC(=O)C2P(C)C)c(Cl)c1 + Cl | chlorination of the aromatic ring | -30.1 | -29.1 |
| COc1ccc(C2C(=O)NC(=O)C2P(C)C)cc1 + O[N+](=O)[O-] → COc1ccc(C2C(=O)NC(=O)C2P(C)C)c([N+](=O)[O-])c1 + O | nitration of the aromatic ring with nitric acid | -29.3 | -27.0 |
| COc1ccc(C2C(=O)NC(=O)C2P(C)C)cc1 + O[N+](=O)[O-] → COc1ccc(C2C(=O)NC(=O)C2P(C)C)cc1[N+](=O)[O-] + O | nitration of the aromatic ring with nitric acid | -24.1 | -22.7 |
| COc1ccc(C2C(=O)NC(=O)C2P(C)C)cc1 + ClCl → COc1ccc(C2C(=O)NC(=O)C2(Cl)P(C)C)cc1 + Cl | chlorination of a saturated carbon | -26.5 | -25.1 |
| COc1ccc(C2C(=O)NC(=O)C2P(C)C)cc1 + ClCl → COc1ccc(C2C(=O)NC(=O)C2P(C)C)cc1Cl + Cl | chlorination of the aromatic ring | -27.8 | -26.9 |
| COc1ccc(C2C(=O)NC(=O)C2P(C)C)cc1 + ClCl → COc1ccc(C2(Cl)C(=O)NC(=O)C2P(C)C)cc1 + Cl | chlorination of a saturated carbon | -25.2 | -23.9 |
| CC(=O)CSCC=O + [H][H] → CC(O)CSCC=O | hydrogenation of the C=O bond | -14.9 | -6.2 |
| CC(=O)CSCC=O + ClCl → CC(=O)C(Cl)SCC=O + Cl | chlorination of a saturated carbon | -26.0 | -25.4 |
| CC(=O)CSCC=O + C#N → CC(=O)CSCC(O)C#N | addition of hydrogen cyanide to the carbonyl group | -15.6 | -3.5 |
| CC(=O)CSCC=O + NO → CC(CSCC=O)=NO + O | oxime formation | -10.9 | -10.1 |
| CC(=O)CSCC=O + NO → CC(=O)CSCC=NO + O | oxime formation | -12.9 | -11.6 |
| CC(=O)CSCC=O + CN → CN=CCSCC(C)=O + O | imine formation with methylamine | -5.5 | -4.3 |
| CC(=O)CSCC=O + CN → CN=C(C)CSCC=O + O | imine formation with methylamine | -1.6 | -0.6 |
| CC(=O)CSCC=O + CO → COC(C)(O)CSCC=O | addition of methanol to the carbonyl group | -10.5 | 3.0 |